## Tautomers, calculated (gas phase, 298.15 K, ±0.7 kcal/mol)

tautomer A: tautomer B, ΔH (A to B) (kcal/mol), ΔG (A to B) (kcal/mol), B at equilibrium (%)
CC(C)(C)C1CCN(C(F)(F)F)C(=O)C1: CC(C)(C)C1C=C(O)N(C(F)(F)F)CC1, 19.4, 19.4, <1